**Enthalpies of homolysis, calculated (isolated molecules, 298.15 K, from a machine-learned potential, ±0.5 kcal/mol)**

**CCCN=C=S**

bond: radicals formed, enthalpy of homolysis (kcal/mol)
C-H: [CH2]CCN=C=S + [H], 101.5
C-H: C[CH]CN=C=S + [H], 100.3
C-C: [CH3] + [CH2]CN=C=S, 91.1
C-H: CC[CH]N=C=S + [H], 89.3
C-C: [CH2]C + [CH2]N=C=S, 80.5
C-N: [CH2]CC + [N]=C=S, 74.6

**CN=C=S**

C-H: [CH2]N=C=S + [H], 91.3
C-N: [CH3] + [N]=C=S, 73.0

**COC(=O)CN=C=S**

C-H: [CH2]OC(=O)CN=C=S + [H], 100.1
C-O: C[O] + O=[C]CN=C=S, 99.6
C-O: [CH3] + [O]C(=O)CN=C=S, 90.1
C-H: COC(=O)[CH]N=C=S + [H], 83.9
C-C: CO[C]=O + [CH2]N=C=S, 81.4
C-N: [CH2]C(=O)OC + [N]=C=S, 67.1

**COCN=C=S**

C-H: [CH2]OCN=C=S + [H], 97.9
C-H: CO[CH]N=C=S + [H], 88.3
C-O: [CH3] + [O]CN=C=S, 84.6
C-O: C[O] + [CH2]N=C=S, 78.3
C-N: [CH2]OC + [N]=C=S, 72.5

**COc1ccc(CN=C=S)cc1**

C-H: COc1[c]cc(CN=C=S)cc1 + [H], 112.8
C-H: COc1c[c]c(CN=C=S)cc1 + [H], 112.7
C-O: C[O] + S=C=NCc1cc[c]cc1, 102.3
C-H: [CH2]Oc1ccc(CN=C=S)cc1 + [H], 97.9
C-C: COc1cc[c]cc1 + [CH2]N=C=S, 94.1
C-H: COc1ccc([CH]N=C=S)cc1 + [H], 78.9
C-O: [CH3] + [O]c1ccc(CN=C=S)cc1, 65.9
C-N: [CH2]c1ccc(OC)cc1 + [N]=C=S, 61.0

**CS(=O)(=O)CN=C=S**

C-H: [CH2]S(=O)(=O)CN=C=S + [H], 105.0
C-H: CS(=O)(=O)[CH]N=C=S + [H], 90.1
C-S: [CH3] + O=[S](=O)CN=C=S, 72.5
C-N: [CH2]S(C)(=O)=O + [N]=C=S, 72.5
C-S: C[S](=O)=O + [CH2]N=C=S, 58.4

**Cc1ccc(CN=C=S)cc1**

C-H: Cc1[c]cc(CN=C=S)cc1 + [H], 112.8
C-H: Cc1c[c]c(CN=C=S)cc1 + [H], 112.8
C-C: [CH3] + S=C=NCc1cc[c]cc1, 103.7
C-C: Cc1cc[c]cc1 + [CH2]N=C=S, 93.3
C-H: [CH2]c1ccc(CN=C=S)cc1 + [H], 89.6
C-H: Cc1ccc([CH]N=C=S)cc1 + [H], 78.9
C-N: [CH2]c1ccc(C)cc1 + [N]=C=S, 61.0

**FC(F)(F)OCN=C=S**

C-F: [F] + F[C](F)OCN=C=S, 128.0
C-O: F[C](F)F + [O]CN=C=S, 101.3
C-H: FC(F)(F)O[CH]N=C=S + [H], 90.8
C-O: [O]C(F)(F)F + [CH2]N=C=S, 87.0
C-N: [CH2]OC(F)(F)F + [N]=C=S, 72.2